## Bond dissociation enthalpy by substituent, computed (isolated molecules, 298.15 K, ±0.5 kcal/mol)

| substituent | molecule | product | bond dissociation enthalpy (kcal/mol) |
| --- | --- | --- | --- |
| dimethylamino | CN(C)CC(=O)CC(=O)O | CN(C)[CH]C(=O)CC(=O)O + [H] | 75.7 |
| 2-thienyl | O=C(O)CC(=O)Cc1cccs1 | O=C(O)CC(=O)[CH]c1cccs1 + [H] | 81.2 |
| cyclopropyl | O=C(O)CC(=O)CC1CC1 | O=C(O)CC(=O)[CH]C1CC1 + [H] | 87.1 |
| acetoxy | CC(=O)OCC(=O)CC(=O)O | CC(=O)O[CH]C(=O)CC(=O)O + [H] | 89.8 |
| ethyl | CCCC(=O)CC(=O)O | CC[CH]C(=O)CC(=O)O + [H] | 91.4 |
| 2-hydroxyethyl | O=C(O)CC(=O)CCCO | O=C(O)CC(=O)[CH]CCO + [H] | 92.1 |
| tert-butyl | CC(C)(C)CC(=O)CC(=O)O | CC(C)(C)[CH]C(=O)CC(=O)O + [H] | 92.2 |
| methoxycarbonyl | COC(=O)CC(=O)CC(=O)O | COC(=O)[CH]C(=O)CC(=O)O + [H] | 92.2 |
| isopropyl | CC(C)CC(=O)CC(=O)O | CC(C)[CH]C(=O)CC(=O)O + [H] | 92.3 |
| carbamoyl | NC(=O)CC(=O)CC(=O)O | NC(=O)[CH]C(=O)CC(=O)O + [H] | 92.3 |
| hydroxymethyl | O=C(O)CC(=O)CCO | O=C(O)CC(=O)[CH]CO + [H] | 94.1 |
| H | CC(=O)CC(=O)O | [CH2]C(=O)CC(=O)O + [H] | 96.6 |

| substituent | molecule | product | bond dissociation enthalpy (kcal/mol) |
| --- | --- | --- | --- |
| methylthio | CSCOc1cccc(Cc2ccccc2)c1 | CSCOc1cc[c]c(Cc2ccccc2)c1 + [H] | 113.0 |
| hydroxy | OCOc1cccc(Cc2ccccc2)c1 | OCOc1cc[c]c(Cc2ccccc2)c1 + [H] | 113.5 |
| fluoro | FCOc1cccc(Cc2ccccc2)c1 | FCOc1cc[c]c(Cc2ccccc2)c1 + [H] | 113.6 |
| cyclopropyl | c1ccc(Cc2cccc(OCC3CC3)c2)cc1 | [c]1ccc(OCC2CC2)cc1Cc1ccccc1 + [H] | 113.6 |
| ethynyl | C#CCOc1cccc(Cc2ccccc2)c1 | C#CCOc1cc[c]c(Cc2ccccc2)c1 + [H] | 113.6 |
| ethyl | CCCOc1cccc(Cc2ccccc2)c1 | CCCOc1cc[c]c(Cc2ccccc2)c1 + [H] | 113.6 |
| mercapto | SCOc1cccc(Cc2ccccc2)c1 | SCOc1cc[c]c(Cc2ccccc2)c1 + [H] | 113.6 |
| aminomethyl | NCCOc1cccc(Cc2ccccc2)c1 | NCCOc1cc[c]c(Cc2ccccc2)c1 + [H] | 113.7 |
| chloro | ClCOc1cccc(Cc2ccccc2)c1 | ClCOc1cc[c]c(Cc2ccccc2)c1 + [H] | 113.7 |
| amino | NCOc1cccc(Cc2ccccc2)c1 | NCOc1cc[c]c(Cc2ccccc2)c1 + [H] | 113.7 |
| carbamoyl | NC(=O)COc1cccc(Cc2ccccc2)c1 | NC(=O)COc1cc[c]c(Cc2ccccc2)c1 + [H] | 113.7 |
| hydroxymethyl | OCCOc1cccc(Cc2ccccc2)c1 | OCCOc1cc[c]c(Cc2ccccc2)c1 + [H] | 113.7 |